Geometry and vibrations (calculated, isolated molecules, Å, at the energy minimum)

OCc1cncs1, C4H5NOS:

12
OCc1cncs1
O -0.309 -2.380 -0.508
C -0.587 -1.090 -1.027
C -0.203 0.010 -0.093
C 0.716 0.999 -0.293
N 0.895 1.886 0.738
C 0.112 1.569 1.728
S -0.883 0.189 1.476
H 0.623 -2.411 -0.282
H -0.073 -0.922 -1.977
H -1.658 -1.081 -1.221
H 1.291 1.118 -1.199
H 0.076 2.113 2.658

Vibrational wavenumbers, cm⁻¹: 60, 150, 263, 324, 388, 513, 610, 646, 684, 766, 819, 882, 889, 970, 1064, 1140, 1189, 1226, 1268, 1333, 1371, 1423, 1450, 1512, 1565, 3030, 3110, 3219, 3231, 3834
Zero-point energy: 232.8 kJ/mol
Entropy at 298.15 K (vibrations below 60 cm^-1 counted as 60): 342.7 J/(mol K)
Rotational constants (GHz): 4.738, 1.747, 1.371

Oc1cncs1, C3H3NOS:

9
Oc1cncs1
O -1.377 1.106 1.227
C -0.449 0.483 0.463
C -0.480 -0.725 -0.164
N 0.659 -1.043 -0.867
C 1.534 -0.091 -0.772
S 1.054 1.272 0.179
H -2.136 0.526 1.318
H -1.310 -1.414 -0.143
H 2.504 -0.113 -1.241

Vibrational wavenumbers, cm⁻¹: 212, 276, 359, 523, 562, 603, 712, 744, 785, 820, 875, 1130, 1146, 1262, 1312, 1413, 1476, 1573, 3220, 3234, 3834
Zero-point energy: 155.9 kJ/mol
Entropy at 298.15 K (vibrations below 60 cm^-1 counted as 60): 309.2 J/(mol K)
Rotational constants (GHz): 5.492, 3.364, 2.086

Sc1cncs1, C3H3NS2:

9
Sc1cncs1
S -2.162 0.741 -0.943
C -0.662 0.133 -0.276
C 0.105 0.713 0.696
N 1.194 -0.004 1.112
C 1.259 -1.132 0.464
S 0.005 -1.404 -0.677
H -1.675 1.137 -2.125
H -0.105 1.676 1.134
H 2.041 -1.860 0.614

Vibrational wavenumbers, cm⁻¹: 157, 208, 243, 435, 481, 613, 654, 758, 818, 883, 891, 963, 1054, 1140, 1253, 1330, 1417, 1523, 2682, 3228, 3233
Zero-point energy: 143.3 kJ/mol
Entropy at 298.15 K (vibrations below 60 cm^-1 counted as 60): 324.4 J/(mol K)
Rotational constants (GHz): 5.465, 1.878, 1.410

c1ccc(-c2cncs2)cc1, C9H7NS:

18
c1ccc(-c2cncs2)cc1
C -1.696 -0.276 2.388
C -0.838 0.807 2.230
C -0.071 0.932 1.080
C -0.140 -0.037 0.073
C 0.701 0.088 -1.121
C 1.929 0.681 -1.241
N 2.506 0.648 -2.483
C 1.725 0.028 -3.319
S 0.246 -0.547 -2.656
C -1.006 -1.120 0.239
C -1.781 -1.237 1.386
H -2.295 -0.369 3.282
H -0.773 1.563 3.000
H 0.574 1.790 0.951
H 2.463 1.143 -0.425
H 1.962 -0.128 -4.359
H -1.061 -1.884 -0.527
H -2.444 -2.082 1.500

Vibrational wavenumbers, cm⁻¹: 44, 101, 130, 270, 314, 373, 409, 478, 557, 614, 625, 629, 698, 706, 766, 774, 805, 856, 879, 886, 930, 985, 988, 1006, 1018, 1054, 1102, 1145, 1174, 1203, 1247, 1282, 1310, 1343, 1360, 1438, 1482, 1520, 1567, 1626, 1652, 3177, 3184, 3193, 3201, 3211, 3224, 3231
Zero-point energy: 357.5 kJ/mol
Entropy at 298.15 K (vibrations below 60 cm^-1 counted as 60): 386.7 J/(mol K)
Rotational constants (GHz): 2.839, 0.602, 0.508

C#Cc1ccc(C(C)(C)C)s1, C10H12S:

23
C#Cc1ccc(C(C)(C)C)s1
C 4.464 2.567 -0.163
C 3.393 2.033 -0.325
C 2.137 1.402 -0.496
C 1.329 1.403 -1.603
C 0.137 0.659 -1.411
C 0.038 0.094 -0.167
C -1.067 -0.763 0.405
C -2.171 -0.944 -0.633
C -1.656 -0.091 1.650
C -0.509 -2.137 0.789
S 1.427 0.483 0.781
H 5.404 3.040 -0.026
H 1.590 1.921 -2.513
H -0.621 0.548 -2.171
H -2.963 -1.565 -0.214
H -2.607 0.013 -0.919
H -1.794 -1.436 -1.530
H -2.466 -0.700 2.051
H -2.050 0.896 1.408
H -0.901 0.026 2.428
H 0.265 -2.048 1.552
H -0.073 -2.633 -0.078
H -1.307 -2.766 1.186

Vibrational wavenumbers, cm⁻¹: 28, 78, 114, 171, 210, 242, 281, 306, 308, 314, 322, 378, 428, 461, 479, 498, 560, 598, 609, 616, 672, 702, 756, 820, 838, 898, 947, 957, 965, 1025, 1056, 1062, 1095, 1168, 1230, 1246, 1264, 1297, 1355, 1402, 1402, 1430, 1486, 1489, 1494, 1502, 1509, 1510, 1528, 1574, 2161, 3028, 3030, 3035, 3106, 3109, 3112, 3114, 3116, 3116, 3218, 3232, 3462
Zero-point energy: 493.6 kJ/mol
Entropy at 298.15 K (vibrations below 60 cm^-1 counted as 60): 438.3 J/(mol K)
Rotational constants (GHz): 2.412, 0.567, 0.510

C#Cc1ccc(S)s1, C6H4S2:

12
C#Cc1ccc(S)s1
C 0.693 2.973 1.623
C 0.448 1.957 1.019
C 0.179 0.758 0.316
C -0.982 0.397 -0.326
C -0.904 -0.887 -0.914
C 0.310 -1.490 -0.711
S 0.837 -3.045 -1.330
S 1.374 -0.477 0.183
H 0.902 3.870 2.151
H -1.850 1.037 -0.360
H -1.703 -1.362 -1.462
H 0.696 -3.732 -0.189

Vibrational wavenumbers, cm⁻¹: 93, 123, 138, 222, 248, 386, 404, 473, 524, 574, 577, 609, 672, 699, 752, 821, 903, 958, 1009, 1084, 1164, 1235, 1340, 1468, 1555, 2164, 2680, 3222, 3235, 3464
Zero-point energy: 196.2 kJ/mol
Entropy at 298.15 K (vibrations below 60 cm^-1 counted as 60): 373.8 J/(mol K)
Rotational constants (GHz): 4.906, 0.826, 0.710